## Computed electron affinities of radicals (isolated molecules, 298.15 K, from a machine-learned potential, ±1.9 kJ/mol)

| radical | anion | electron affinity (kJ/mol) |
| --- | --- | --- |
| [NH]Cc1nc(S)co1 | [NH-]Cc1nc(S)co1 | 122 |
| NCc1nc([S])co1 | NCc1nc([S-])co1 | 225 |